Distorted molecules, calculated forces (eV/Å, ±0.009) and positions (Å). Atoms in the order of the SMILES, hydrogens last

# N#Cc1ccc(COC(=N)CO)cc1

Energy above the relaxed shape: 7.399 eV

24
forces, positions
N 0.352 2.141 -9.843 -0.099 0.394 5.800
C -0.782 -3.149 12.230 -0.084 0.637 4.497
C -0.436 1.365 -7.132 -0.286 0.620 3.165
C -4.450 -4.988 5.423 0.579 1.590 2.341
C 1.806 1.185 -9.081 0.239 1.736 1.114
C 0.264 -0.571 7.604 -0.629 0.934 0.172
C -1.279 2.707 -0.410 -0.729 1.047 -1.235
O 0.381 -3.436 -1.731 0.401 0.553 -1.851
C -4.745 3.279 0.621 0.324 -0.926 -2.136
N 6.898 -1.350 -2.015 -0.872 -1.515 -1.746
C -0.220 -7.697 11.792 1.549 -1.106 -3.056
O 1.431 2.585 1.495 1.350 -2.860 -3.174
C -0.035 0.712 -3.731 -1.399 0.052 0.958
C 0.933 -1.024 7.625 -1.288 -0.073 2.268
H 2.457 1.943 0.979 1.288 1.997 2.929
H -1.571 -0.434 0.355 1.040 2.358 0.567
H 0.860 -0.420 -0.239 -1.735 0.741 -1.579
H 0.284 -0.049 -1.276 -0.728 2.147 -1.278
H -1.348 2.542 0.144 -0.576 -2.577 -1.963
H -0.093 2.859 -6.583 1.524 -0.690 -3.902
H -1.432 -0.589 -2.880 2.408 -0.872 -2.230
H -0.281 1.131 -2.150 1.583 -3.204 -2.240
H -0.073 -0.153 -0.412 -2.143 -0.575 0.502
H 1.080 1.408 -0.784 -1.961 -0.847 2.792

# C=C[C@@H](N/C=C\CF)OC

Energy above the relaxed shape: 0.689 eV

22
forces, positions
C 0.015 0.003 0.026 2.118 0.301 -1.572
C -0.009 0.042 -0.012 1.944 -0.817 -0.871
C 0.110 -0.134 0.013 0.854 -1.012 0.146
N 0.010 0.365 0.191 -0.204 -0.044 0.047
C 0.057 -0.515 -0.191 -0.307 0.993 0.943
C -0.200 0.162 -0.902 -1.064 2.090 0.773
C 1.384 -0.135 -0.824 -1.890 2.287 -0.447
F -2.103 0.035 3.002 -0.933 2.231 -1.842
O -0.027 0.041 0.012 0.381 -2.326 -0.037
C 0.022 0.003 0.005 -0.506 -2.733 0.986
H -0.010 -0.008 0.011 2.928 0.384 -2.282
H -0.033 0.019 -0.037 1.467 1.156 -1.456
H -0.010 -0.018 0.011 2.606 -1.664 -0.996
H -0.004 -0.008 0.013 1.268 -0.919 1.159
H -0.039 0.090 -0.061 -0.495 0.159 -0.897
H -0.022 -0.020 0.022 0.276 0.867 1.847
H 0.063 0.118 -0.117 -1.063 2.846 1.541
H 0.346 0.035 -0.505 -2.392 3.250 -0.446
H 0.469 -0.071 -0.660 -2.631 1.495 -0.573
H 0.001 -0.001 0.003 -0.013 -2.698 1.962
H -0.018 -0.004 0.003 -1.394 -2.100 1.014
H 0.000 -0.001 -0.004 -0.793 -3.756 0.766

# CN(/C=C/C(=O)O)CC1CCC1

Energy above the relaxed shape: 11.522 eV

27
forces, positions
C -14.453 -6.850 3.304 0.728 -2.255 0.517
N -1.291 1.802 6.211 -0.372 -1.380 0.097
C -1.124 2.778 2.117 -0.707 -1.092 -1.151
C 0.697 -1.480 -2.984 0.018 -1.505 -2.153
C -5.939 6.183 11.605 -0.415 -1.123 -3.541
O -0.433 0.427 -2.500 -1.287 -0.277 -3.595
O 4.378 -6.429 -14.788 0.202 -1.792 -4.247
C 2.598 8.870 -14.061 -0.843 -0.403 1.496
C -2.964 -6.328 -2.222 0.295 0.876 1.645
C -2.055 -6.602 -7.572 0.628 1.896 0.590
C -5.634 1.334 1.804 0.766 2.824 1.632
C -4.894 6.261 -9.059 -0.090 1.825 2.603
H 1.506 0.236 -2.485 0.483 -2.438 1.661
H 1.916 1.814 1.833 0.338 -3.255 -0.107
H 11.109 3.977 -3.618 1.492 -1.932 0.197
H 0.938 -0.932 0.098 -1.519 -0.326 -1.292
H 0.635 0.213 0.371 0.604 -2.408 -2.113
H 1.628 -0.162 4.733 -0.223 -1.666 -5.457
H 1.507 -0.820 0.868 -1.789 0.117 1.048
H -2.364 -6.846 8.257 -1.120 -0.961 2.148
H 2.610 -0.731 1.039 1.073 0.245 1.870
H 0.322 1.195 2.083 1.359 1.507 -0.226
H 0.109 1.631 2.034 -0.182 1.774 -0.251
H -0.333 2.132 0.229 0.364 3.753 1.420
H 6.595 0.610 2.301 1.689 2.769 1.855
H 3.813 -1.062 1.323 -1.400 2.178 2.289
H 1.124 -1.220 9.077 0.030 1.608 3.489

# O=C1NC(=O)[C@@H](Oc2ccccc2)[C@@H]1[SiH3]

Energy above the relaxed shape: 7.566 eV

26
forces, positions
O -0.208 0.733 1.128 3.545 2.000 1.777
C -1.022 -0.605 2.081 2.722 1.670 0.964
N -4.925 -1.780 -3.769 2.990 1.390 -0.267
C 2.709 0.855 12.138 1.687 0.924 -0.989
O -0.844 -1.780 -11.870 1.594 0.715 -2.053
C 4.455 -3.929 -1.115 0.626 0.595 0.154
O 1.133 3.535 -2.331 0.463 -0.855 0.510
C -0.933 2.296 -1.668 -0.505 -1.322 -0.321
C -1.408 -4.566 2.851 -1.136 -0.779 -1.530
C 0.483 4.802 -6.703 -2.286 -1.614 -1.843
C 0.620 5.532 -3.451 -2.782 -2.864 -1.403
C 2.415 -1.342 4.456 -2.255 -3.095 -0.259
C -1.188 -8.224 5.069 -1.195 -2.263 0.255
C 5.943 0.192 9.193 1.171 1.280 1.200
Si 3.764 3.029 -1.008 0.416 2.690 2.117
H 2.011 0.471 -0.848 3.780 1.539 -0.799
H -5.368 1.590 -1.921 -0.195 1.023 -0.128
H -0.035 1.157 -0.956 -0.661 -0.085 -2.147
H 1.230 -2.134 3.350 -2.794 -1.052 -2.967
H -1.947 -1.743 -0.738 -3.485 -3.229 -2.044
H 0.322 -0.481 0.998 -2.605 -3.958 0.255
H -1.307 2.619 -2.576 -0.694 -2.908 1.243
H -1.397 2.061 -2.910 1.517 0.446 2.233
H -0.076 -0.590 0.858 0.525 3.807 1.031
H -0.487 -0.955 -0.979 1.094 3.291 3.377
H -3.942 -0.745 0.723 -0.889 2.519 2.224

# CS/C(C)=C/C(C)C

Energy above the relaxed shape: 4.135 eV

22
forces, positions
C -6.826 -12.226 -0.449 -3.288 0.919 -1.213
S -2.031 -0.989 -4.673 -1.991 -0.258 -1.576
C 4.100 1.150 1.017 -0.951 -0.283 -0.322
C -6.343 0.609 2.031 -1.476 -0.405 0.995
C -3.114 0.781 0.008 0.403 -0.181 -0.573
C 0.797 0.490 2.131 1.473 -0.196 0.401
C -6.252 -1.798 -0.648 2.339 1.172 0.294
C 8.163 4.445 0.147 2.288 -1.394 0.055
H 1.376 1.664 -0.567 -3.937 0.384 -0.401
H 4.455 10.607 2.709 -2.882 1.688 -1.022
H 0.875 0.463 -0.651 -4.075 0.880 -1.969
H 2.785 -1.674 -0.999 -2.344 0.479 1.317
H 0.877 -0.227 1.309 -0.770 -0.451 1.758
H 1.960 0.748 -0.048 -2.304 -1.233 1.059
H 0.016 -0.183 -0.234 0.703 0.046 -1.585
H 0.365 0.499 -2.279 1.145 -0.332 1.528
H 4.768 -0.498 3.459 2.952 1.050 1.033
H 0.978 0.526 -1.468 2.629 1.295 -0.693
H -0.125 0.474 -0.758 1.664 1.924 0.699
H -1.467 -0.260 1.288 2.879 -1.248 -0.941
H -2.684 0.119 -1.425 3.308 -1.465 0.782
H -2.671 -4.717 0.100 1.883 -2.277 0.076

# C=C(/C=C/C=O)c1cccs1

Energy above the relaxed shape: 8.556 eV

19
forces, positions
C -6.338 -18.552 3.508 -1.430 1.555 1.100
C -2.587 0.582 1.607 -0.766 0.516 0.580
C 4.951 -4.945 -4.382 -1.198 -0.809 0.921
C -0.672 8.026 3.472 -0.560 -2.136 0.365
C 6.019 -0.647 -8.158 -1.049 -3.353 0.960
O -2.235 -0.489 3.483 -0.465 -4.251 0.220
C 0.479 -4.878 -5.221 0.234 0.960 -0.262
C -1.153 3.380 5.248 1.365 1.580 -0.158
C 6.473 -0.855 -9.974 2.024 1.958 -1.193
C -6.106 -0.060 9.478 1.829 1.171 -2.358
S 0.400 1.411 1.441 0.414 0.150 -2.047
H 2.677 -0.085 -2.751 -2.388 1.350 2.006
H 2.752 18.673 0.367 -1.361 2.380 1.185
H -2.634 0.060 1.873 -2.055 -0.977 1.425
H -1.829 -1.333 0.880 0.419 -1.914 -0.206
H -3.009 -0.903 2.386 -1.960 -3.337 1.382
H -0.012 0.264 2.792 1.504 2.375 0.508
H -0.992 0.336 1.413 2.985 2.491 -1.373
H 3.819 0.015 -7.463 2.237 1.147 -3.191